Computed positions (Å) and forces (eV/Å, ±0.009), distorted molecules. Atoms in the order of the SMILES, hydrogens last

FC(F)c1ncccc1[SiH3]:

Energy above the relaxed shape: 8.809 eV

Positions:
F1 0.234 -2.466 -1.639
C2 -0.239 -2.039 -0.153
F3 0.496 -2.409 0.755
C4 -0.613 -0.776 -0.085
N5 -1.965 -0.400 -0.482
C6 -2.379 0.933 -0.512
C7 -1.200 2.001 -0.083
C8 -0.043 1.641 0.094
C9 0.490 0.234 0.030
Si10 2.150 -0.158 0.646
H11 -1.047 -2.921 -0.136
H12 -3.091 1.208 -0.685
H13 -1.593 3.230 -0.078
H14 0.700 2.384 0.291
H15 2.851 0.992 0.506
H16 2.352 -0.878 2.152
H17 2.726 -1.048 -0.395

Forces:
F1 0.106 1.375 2.998
C2 -5.635 -10.235 -5.944
F3 5.859 -1.426 3.925
C4 -1.146 11.576 -1.997
N5 0.025 2.187 0.422
C6 31.306 -10.439 8.164
C7 -13.556 3.594 -3.005
C8 9.568 -4.073 1.060
C9 -5.751 -0.356 1.111
Si10 0.556 -3.680 1.303
H11 0.657 2.642 -0.540
H12 -24.814 8.655 -6.178
H13 1.362 -3.833 0.124
H14 0.495 0.345 0.163
H15 1.491 2.599 0.161
H16 -0.522 1.226 -2.137
H17 -0.001 -0.158 0.370

O=C1[C@@H](CCl)CC[C@@H]1c1ccc([N+](=O)[O-])cc1:

Energy above the relaxed shape: 0.637 eV

Positions:
O1 -1.551 0.052 -1.656
C2 -0.593 0.680 -1.388
C3 0.208 1.446 -2.454
C4 -0.743 2.324 -3.284
Cl5 -1.670 3.525 -2.352
C6 1.214 2.242 -1.603
C7 1.472 1.286 -0.415
C8 0.089 0.835 -0.039
C9 -0.072 -0.413 0.830
C10 1.048 -1.085 1.323
C11 0.911 -2.197 2.157
C12 -0.376 -2.636 2.466
N13 -0.487 -3.795 3.317
O14 -1.658 -4.166 3.576
O15 0.457 -4.348 3.767
C16 -1.478 -1.945 2.037
C17 -1.363 -0.877 1.181
H18 0.652 0.807 -3.084
H19 -1.450 1.677 -3.791
H20 -0.189 2.839 -4.016
H21 2.117 2.448 -2.170
H22 0.831 3.217 -1.287
H23 2.015 1.780 0.449
H24 2.066 0.463 -0.745
H25 -0.439 1.646 0.388
H26 2.072 -0.719 1.087
H27 1.747 -2.733 2.538
H28 -2.457 -2.314 2.265
H29 -2.208 -0.378 0.787

Forces:
O1 -2.210 -1.361 -0.186
C2 2.024 0.764 -0.655
C3 -2.337 3.960 3.128
C4 -0.161 -1.255 0.480
Cl5 0.130 -0.161 0.069
C6 0.584 -0.462 -0.299
C7 0.559 1.851 1.068
C8 -0.164 -1.891 -0.056
C9 -0.151 0.463 -0.024
C10 0.825 0.238 0.063
C11 -0.780 0.250 -0.515
C12 1.832 0.607 -0.034
N13 -4.139 -0.143 0.314
O14 0.827 0.492 -0.464
O15 2.600 -0.700 0.483
C16 -1.266 -0.505 -0.484
C17 1.937 0.429 0.007
H18 1.737 -2.496 -2.262
H19 -0.242 0.039 0.067
H20 0.618 0.835 -0.836
H21 0.194 -0.026 0.030
H22 -0.226 -0.338 0.078
H23 -0.587 -0.533 -1.019
H24 0.453 -0.639 -0.264
H25 -0.571 1.008 0.809
H26 -0.986 -0.363 0.204
H27 0.496 -0.217 0.180
H28 -0.234 -0.139 0.301
H29 -0.760 0.295 -0.183

C[Si](C)(C)/C=C\C=C/C(F)(F)F:

Energy above the relaxed shape: 0.847 eV

Positions:
C1 0.946 -1.546 -1.599
Si2 -0.735 -0.856 -1.246
C3 -0.866 0.915 -2.095
C4 -2.096 -1.953 -1.858
C5 -0.954 -0.611 0.537
C6 -0.267 0.149 1.442
C7 0.896 0.978 1.068
C8 1.672 1.647 1.838
C9 1.501 1.713 3.354
F10 1.576 0.570 3.978
F11 2.460 2.468 3.922
F12 0.292 2.378 3.663
H13 1.045 -2.545 -1.044
H14 1.774 -0.918 -1.313
H15 1.033 -1.741 -2.706
H16 -0.797 0.712 -3.245
H17 -1.848 1.282 -1.944
H18 -0.149 1.652 -1.915
H19 -3.086 -1.454 -1.696
H20 -2.008 -2.180 -2.873
H21 -2.051 -2.870 -1.260
H22 -1.800 -1.069 1.042
H23 -0.519 0.234 2.524
H24 1.135 0.938 -0.010
H25 2.488 2.209 1.465

Forces:
C1 -0.057 -2.009 -0.538
Si2 0.470 2.138 -1.343
C3 -0.250 -3.306 -2.492
C4 -0.767 0.700 1.885
C5 -0.121 0.707 2.688
C6 0.420 0.405 0.029
C7 -2.169 -2.613 -3.079
C8 1.315 1.319 3.285
C9 -0.465 2.401 -0.444
F10 -0.803 -0.897 0.182
F11 -0.170 0.145 -0.447
F12 1.529 -1.447 -0.186
H13 0.030 1.275 -0.855
H14 0.170 0.233 0.178
H15 0.001 0.049 1.050
H16 -0.137 0.285 1.810
H17 -0.989 0.591 0.280
H18 1.147 1.004 0.699
H19 0.769 -0.493 -0.052
H20 0.161 -0.446 -1.620
H21 -0.227 0.041 -0.209
H22 -0.163 -0.371 -0.269
H23 -0.232 -0.400 -1.025
H24 -0.113 0.263 0.653
H25 0.647 0.425 -0.178

CC(=O)C(=O)/C=C/[C@@H](O)c1ccc(F)cc1:

Energy above the relaxed shape: 0.431 eV

Positions:
C1 0.622 2.577 4.470
C2 0.977 1.423 3.584
O3 1.399 0.363 3.987
C4 0.766 1.636 2.076
O5 0.273 2.806 1.654
C6 1.124 0.510 1.193
C7 0.902 0.608 -0.121
C8 1.189 -0.470 -1.115
O9 1.834 -1.537 -0.446
C10 -0.094 -0.911 -1.788
C11 -0.338 -0.614 -3.125
C12 -1.525 -1.007 -3.738
C13 -2.450 -1.704 -2.986
F14 -3.595 -2.093 -3.567
C15 -2.238 -2.020 -1.655
C16 -1.053 -1.614 -1.057
H17 -0.429 2.829 4.340
H18 1.189 3.459 4.176
H19 0.827 2.315 5.503
H20 1.554 -0.373 1.637
H21 0.462 1.518 -0.515
H22 1.848 -0.049 -1.885
H23 1.899 -2.272 -1.059
H24 0.402 -0.073 -3.699
H25 -1.730 -0.787 -4.775
H26 -2.992 -2.567 -1.108
H27 -0.866 -1.842 -0.018

Forces:
C1 0.008 -0.012 0.007
C2 -0.163 0.367 -0.174
O3 -0.018 0.037 -0.137
C4 -1.842 4.364 -1.783
O5 2.247 -5.353 1.957
C6 -0.217 0.596 0.223
C7 -0.038 0.032 -0.184
C8 0.004 0.003 0.005
O9 0.011 -0.003 0.026
C10 -0.005 0.012 -0.009
C11 0.009 0.006 -0.017
C12 0.010 0.000 0.010
C13 -0.002 0.000 -0.005
F14 -0.003 -0.003 -0.001
C15 0.019 -0.003 0.030
C16 -0.037 0.001 -0.028
H17 0.005 -0.001 -0.015
H18 -0.004 -0.016 -0.013
H19 0.007 -0.010 0.010
H20 -0.003 0.013 0.059
H21 0.015 -0.024 0.021
H22 -0.009 0.009 0.006
H23 0.004 -0.012 -0.009
H24 0.000 0.000 0.008
H25 -0.002 0.001 -0.008
H26 0.000 0.003 -0.003
H27 0.005 -0.008 0.022